Isomers (computed, isolated molecules, 298.15 K, machine-learned potential, ±0.8 kJ/mol):

C4H8O2S:

| isomer | enthalpy above the lowest of these (kJ/mol) |
| --- | --- |
| CO[C@@H](O)/C=C\S | 0 |
| CO[C@@H](O)/C=C/S | 1 |

C7H11NO:

| isomer | enthalpy above the lowest of these (kJ/mol) |
| --- | --- |
| COC/C=C/CCC#N | 0 |
| COC/C=C\CCC#N | 5 |